Relaxed molecules: calculated positions (nm); atoms in the order of the SMILES, hydrogens last

{"atoms": ["C", "C", "N", "C", "C", "C", "C", "H", "H", "H", "H", "H", "H", "H", "H", "H", "H", "H"],
 "positions": [[0.1981, 0.0454, -0.0984], [0.0515, 0.0746, -0.1155], [0.0036, 0.1859, -0.1553], [-0.044, -0.0362, -0.0803], [-0.0341, -0.0765, 0.065], [-0.097, 0.0127, 0.1681], [-0.158, -0.1213, 0.1369], [0.2205, 0.0252, 0.0064], [0.2261, -0.0435, -0.155], [0.259, 0.1291, -0.1315], [0.079, 0.2518, -0.1745], [-0.0239, -0.1229, -0.1439], [-0.1448, -0.0011, -0.102], [0.0576, -0.1261, 0.094], [-0.1479, 0.1007, 0.1315], [-0.0473, 0.0246, 0.2631], [-0.2501, -0.1228, 0.0806], [-0.1484, -0.1994, 0.2107]]}

Bonds of each atom but hydrogen, with their lengths:
C1: C2 0.1505, H8 0.1091, H9 0.1090, H10 0.1087
C2: C1 0.1505, N3 0.1275, C4 0.1505
N3: C2 0.1275, H11 0.1020
C4: C2 0.1505, C5 0.1511, H12 0.1094, H13 0.1089
C5: C4 0.1511, C6 0.1501, C7 0.1501, H14 0.1082
C6: C5 0.1501, C7 0.1505, H15 0.1080, H16 0.1079
C7: C5 0.1501, C6 0.1505, H17 0.1080, H18 0.1079

Double bond: C2=N3

SMILES: CC(=N)CC1CC1

---

{"atoms": ["C", "S", "C", "C", "C", "C", "C", "C", "C", "C", "C", "C", "C", "O", "C", "H", "H", "H", "H", "H", "H", "H", "H", "H", "H", "H", "H"],
 "positions": [[-0.1913, -0.3646, 0.2175], [-0.1046, -0.2319, 0.1318], [-0.183, -0.2446, -0.0237], [-0.18, -0.1561, -0.1248], [-0.1122, -0.0267, -0.1311], [-0.1604, 0.0698, -0.2208], [-0.1013, 0.1949, -0.2285], [0.0076, 0.2264, -0.1481], [0.0587, 0.131, -0.06], [0.1741, 0.1606, 0.0237], [0.2409, 0.0896, 0.119], [0.3465, 0.1737, 0.1658], [0.3361, 0.2892, 0.0958], [0.2318, 0.2833, 0.0089], [-0.0014, 0.0051, -0.0526], [-0.2972, -0.342, 0.2263], [-0.1769, -0.4592, 0.166], [-0.1477, -0.3713, 0.3168], [-0.2401, -0.3358, -0.0367], [-0.2384, -0.1823, -0.2122], [-0.2453, 0.0458, -0.2835], [-0.1402, 0.2685, -0.2975], [0.0536, 0.3239, -0.1538], [0.2174, -0.01, 0.1522], [0.4199, 0.1512, 0.241], [0.3921, 0.3808, 0.0956], [0.0414, -0.0693, 0.0129]]}

Bonds of each atom but hydrogen, with their lengths:
C1: S2 0.1802, H16 0.1086, H17 0.1087, H18 0.1087
S2: C1 0.1802, C3 0.1746
C3: S2 0.1746, C4 0.1344, H19 0.1084
C4: C3 0.1344, C5 0.1462, H20 0.1083
C5: C4 0.1462, C6 0.1403, C15 0.1395
C6: C5 0.1403, C7 0.1386, H21 0.1082
C7: C6 0.1386, C8 0.1390, H22 0.1081
C8: C7 0.1390, C9 0.1395, H23 0.1080
C9: C8 0.1395, C10 0.1456, C15 0.1397
C10: C9 0.1456, C11 0.1363, O14 0.1364
C11: C10 0.1363, C12 0.1429, H24 0.1076
C12: C11 0.1429, C13 0.1355, H25 0.1075
C13: C12 0.1355, O14 0.1359, H26 0.1074
O14: C10 0.1364, C13 0.1359
C15: C5 0.1395, C9 0.1397, H27 0.1080

Double bond: C3=C4
Aromatic bonds: C5:C6, C5:C15, C6:C7, C7:C8, C8:C9, C9:C15, C10:C11, C10:O14, C11:C12, C12:C13, C13:O14

SMILES: CS/C=C\c1cccc(-c2ccco2)c1